Enthalpies of isomers of C10H8F2, computed (gas phase, 298.15 K, from a machine-learned potential, ±0.5 kcal/mol)

isomer: relative enthalpy (kcal/mol)
CC#Cc1ccccc1C(F)F: 0.0
CC#Cc1cccc(C(F)F)c1: 0.3
C#Cc1cccc(CC(F)F)c1: 1.4
C#CCc1ccc(C(F)F)cc1: 7.2